Reaction energies, computed (gas phase, 298.15 K, ±3 kJ/mol)

reaction	ΔH (kJ/mol)	Gibbs energy of reaction (kJ/mol)
CP(C)C(N)COC(F)(F)F + C ⇌ CCOC(F)(F)F + CP(C)CN	20	8
CP(C)CC(N)c1ccncc1 + O[N+](=O)[O-] ⇌ CP(C)CC(N)c1ccnc([N+](=O)[O-])c1 + O	-122	-115